# Vibrations (computed, gas phase, harmonic)

## C=CCCOC(=S)CCC, C8H14OS

Vibrational wavenumbers, cm⁻¹: 30, 46, 54, 83, 110, 153, 198, 233, 251, 269, 354, 380, 408, 458, 541, 654, 676, 730, 804, 848, 875, 882, 915, 941, 986, 1023, 1046, 1054, 1084, 1104, 1112, 1164, 1223, 1247, 1250, 1285, 1290, 1320, 1335, 1361, 1367, 1386, 1410, 1423, 1460, 1482, 1484, 1496, 1507, 1510, 1511, 1695, 3033, 3041, 3048, 3057, 3058, 3088, 3092, 3110, 3114, 3117, 3126, 3142, 3164, 3236
Zero-point energy: 543.9 kJ/mol
Entropy at 298.15 K (vibrations below 60 cm^-1 counted as 60): 458.9 J/(mol K)
Rotational constants (GHz): 1.465, 0.678, 0.526

## C=CCCOC(=S)CCN, C7H13NOS

Vibrational wavenumbers, cm⁻¹: 28, 42, 74, 84, 125, 166, 191, 253, 265, 293, 324, 395, 435, 456, 531, 649, 668, 737, 850, 864, 871, 906, 944, 947, 991, 1018, 1036, 1048, 1082, 1125, 1168, 1174, 1200, 1240, 1260, 1278, 1314, 1324, 1350, 1362, 1377, 1410, 1428, 1459, 1474, 1482, 1509, 1522, 1660, 1698, 2983, 3040, 3056, 3060, 3080, 3094, 3111, 3140, 3142, 3149, 3238, 3507, 3593
Zero-point energy: 516.1 kJ/mol
Entropy at 298.15 K (vibrations below 60 cm^-1 counted as 60): 453.1 J/(mol K)
Rotational constants (GHz): 1.342, 0.821, 0.547

## C=CCCOC(=S)CF, C6H9FOS

Vibrational wavenumbers, cm⁻¹: 31, 43, 58, 93, 152, 188, 236, 279, 373, 400, 464, 512, 586, 677, 771, 859, 902, 942, 989, 1019, 1026, 1058, 1082, 1092, 1164, 1239, 1251, 1272, 1288, 1321, 1327, 1369, 1410, 1427, 1461, 1481, 1488, 1509, 1696, 3041, 3060, 3071, 3092, 3118, 3139, 3143, 3168, 3238
Zero-point energy: 374.5 kJ/mol
Entropy at 298.15 K (vibrations below 60 cm^-1 counted as 60): 427.4 J/(mol K)
Rotational constants (GHz): 1.953, 0.741, 0.580

## C=CCCOC(=S)CNC(C)=O, C8H13NO2S

Vibrational wavenumbers, cm⁻¹: 29, 43, 53, 59, 71, 80, 96, 144, 231, 253, 286, 316, 367, 419, 426, 472, 499, 544, 589, 614, 660, 680, 716, 855, 862, 882, 958, 979, 998, 1013, 1022, 1043, 1055, 1060, 1161, 1172, 1231, 1245, 1268, 1277, 1303, 1325, 1328, 1365, 1386, 1404, 1427, 1455, 1462, 1478, 1487, 1495, 1500, 1545, 1694, 1758, 3042, 3055, 3074, 3076, 3106, 3132, 3136, 3137, 3140, 3147, 3164, 3236, 3638
Zero-point energy: 539.7 kJ/mol
Entropy at 298.15 K (vibrations below 60 cm^-1 counted as 60): 501.5 J/(mol K)
Rotational constants (GHz): 1.171, 0.549, 0.452